# Electron affinities of radicals, computed (gas phase, 298.15 K, machine-learned potential, ±0.5 kcal/mol)

{"radical": "N#C[C]1CC(C#N)CO1", "anion": "N#C[C-]1CC(C#N)CO1", "electron_affinity_kcal_per_mol": 37.9}
{"radical": "C=CCC(CC=C)=N[O]", "anion": "C=CCC(CC=C)=N[O-]", "electron_affinity_kcal_per_mol": 39.4}
{"radical": "COCCCC[O]", "anion": "COCCCC[O-]", "electron_affinity_kcal_per_mol": 43.7}
{"radical": "CC#C[CH]C(=O)SC", "anion": "CC#C[CH-]C(=O)SC", "electron_affinity_kcal_per_mol": 47.6}
{"radical": "C#CC(C)(C)[CH]C=O", "anion": "C#CC(C)(C)[CH-]C=O", "electron_affinity_kcal_per_mol": 48.1}
{"radical": "C=CCC=CC[S]", "anion": "C=CCC=CC[S-]", "electron_affinity_kcal_per_mol": 49.6}
{"radical": "N#C[C]1COC(C#N)C1", "anion": "N#C[C-]1COC(C#N)C1", "electron_affinity_kcal_per_mol": 49.7}
{"radical": "CC=CC(=O)[CH]CO", "anion": "CC=CC(=O)[CH-]CO", "electron_affinity_kcal_per_mol": 51.9}
{"radical": "[CH2]C(=O)OOCF", "anion": "[CH2-]C(=O)OOCF", "electron_affinity_kcal_per_mol": 53.3}
{"radical": "CC=CC(=O)CC[O]", "anion": "CC=CC(=O)CC[O-]", "electron_affinity_kcal_per_mol": 53.9}
{"radical": "[C]#CC(C)(C)CC=O", "anion": "[C-]#CC(C)(C)CC=O", "electron_affinity_kcal_per_mol": 75.8}